# Geometry (calculated, gas phase, Å, at the energy minimum)

32
C16H16
H 1.928 1.669 2.833
H -1.736 -1.053 -2.161
C -0.543 -3.181 1.968
C 1.626 1.256 0.754
H -0.814 -1.409 3.149
C 0.896 1.535 -0.405
H -0.669 2.764 -1.220
C -0.494 -3.702 0.678
H -0.377 1.617 -2.951
H 1.024 0.886 -3.847
C 1.353 1.906 1.949
C -1.051 -0.596 -1.442
C -0.388 3.153 0.864
C -0.897 -1.498 -0.245
C -0.946 -0.987 1.051
C 0.454 0.926 -2.931
H -1.171 3.897 0.897
C -0.104 2.505 -0.335
H 2.250 0.516 -1.738
C 0.266 -0.329 -2.134
H 0.117 3.359 2.941
H 2.404 0.504 0.716
C 1.200 0.759 -1.635
H 0.764 -1.216 -2.503
H -0.324 -4.759 0.527
H -1.499 0.347 -1.130
H -0.410 -3.831 2.821
C -0.670 -2.865 -0.417
H -1.115 0.072 1.201
C -0.771 -1.822 2.151
C 0.336 2.854 2.012
H -0.639 -3.277 -1.418

Structure: c1ccc(C[C@H]2C[C@H]2c2ccccc2)cc1

23
C10H12O
H 2.422 -0.190 0.672
H -1.662 -1.215 1.790
H 1.025 2.808 -2.734
H -0.510 -1.669 -1.041
H -0.244 0.371 -2.696
C 0.444 2.381 -1.936
C -0.988 -0.918 0.996
C 1.601 -0.881 0.556
O -0.577 2.133 0.033
C -1.321 -1.477 -0.356
H 0.955 -2.832 1.380
C -1.625 -0.034 -0.054
H 0.463 3.891 -0.292
C -0.818 1.006 -0.702
H -2.663 0.223 0.112
H 1.983 -1.855 2.526
C -0.217 1.110 -1.915
C 1.334 -1.861 1.664
H 0.510 0.116 2.169
C 0.413 -0.689 1.452
H -2.152 -2.160 -0.433
C 0.190 2.952 -0.735
H 1.436 -1.211 -0.458

Structure: c1coc([C@H]2C[C@H]2C2CC2)c1